**Reaction thermochemistry, calculated (isolated molecules, 298.15 K, from a machine-learned potential, ±2 kJ/mol)**

{"reaction": "CCC#CCCO + methane, C → CCC#CCC + methanol, CO", "reaction_enthalpy_kj_per_mol": 29.0, "delta_g_kj_per_mol": 21.7}
{"reaction": "CCC#CCCO + hydrogen, [H][H] → CCC=CCCO", "reaction_enthalpy_kj_per_mol": -161.3, "delta_g_kj_per_mol": -122.0}
{"reaction": "CCC#CCOC + chlorine, ClCl → CCC#CC(Cl)OC + hydrogen chloride, Cl", "reaction_enthalpy_kj_per_mol": -129.8, "delta_g_kj_per_mol": -127.5}
{"reaction": "CCC#CCOC + methane, C → CC#CCC + dimethyl ether, COC", "reaction_enthalpy_kj_per_mol": 10.2, "delta_g_kj_per_mol": 2.4}
{"reaction": "CCC#CCOC(C)=O + hydrogen, [H][H] → CCC=CCOC(C)=O", "reaction_enthalpy_kj_per_mol": -172.6, "delta_g_kj_per_mol": -132.8}
{"reaction": "CCC#CCOC(C)=O + chlorine, ClCl → CCC#CCOC(=O)CCl + hydrogen chloride, Cl", "reaction_enthalpy_kj_per_mol": -95.3, "delta_g_kj_per_mol": -90.6}